**Computed bond dissociation enthalpy by substituent (isolated molecules, 298.15 K, machine-learned potential, ±0.5 kcal/mol)**

substituent,molecule,product,bond dissociation enthalpy (kcal/mol)
ethyl,CCNC(=O)C(N)CC,CC[NH] + CCC(N)[C]=O,97.7
methyl,CCNC(=O)C(C)N,CC[NH] + CC(N)[C]=O,98.0
isopropyl,CCNC(=O)C(N)C(C)C,CC[NH] + CC(C)C(N)[C]=O,98.0
methylthio,CCNC(=O)C(N)SC,CC[NH] + CSC(N)[C]=O,99.2
mercapto,CCNC(=O)C(N)S,CC[NH] + NC(S)[C]=O,99.7
chloro,CCNC(=O)C(N)Cl,CC[NH] + NC(Cl)[C]=O,99.8
hydroxymethyl,CCNC(=O)C(N)CO,CC[NH] + NC([C]=O)CO,99.9
dimethylamino,CCNC(=O)C(N)N(C)C,CC[NH] + CN(C)C(N)[C]=O,100.5